**Calculated reaction enthalpies from bond strengths (isolated molecules, 298.15 K, bond dissociation enthalpies in kcal/mol, from a machine-learned potential, ±0.5 kcal/mol)**

CC(=O)OCC=CCC=O + [H][H] → C=CCOC(C)=O + CC=O; broken C-C in CC(=O)OCC=CCC=O 94.0, H-H in [H][H] 104.1; formed C-H in C=CCOC(C)=O 111.3, C-H in CC=O 95.3; ΔH 198.1 - 206.6 = -8.5 kcal/mol

CC(=O)OCC=CC[N+](=O)[O-] + N → CN + O=COCC=CC[N+](=O)[O-]; broken C-C in CC(=O)OCC=CC[N+](=O)[O-] 95.0, N-H in N 107.2; formed C-N in CN 84.2, C-H in O=COCC=CC[N+](=O)[O-] 99.2; ΔH 202.2 - 183.4 = 18.8 kcal/mol